A distorted molecule: calculated positions (Å), displacements from the relaxed shape (Å), forces (eV/Å, ±0.009) and work on the way back, half of force times distance (eV); atoms in the order of the SMILES, hydrogens last

FC(F)(F)/C=N\Cc1ccc(C(F)(F)F)cc1

atom,x (Å),y (Å),z (Å),dx (Å),dy (Å),dz (Å),Fx (eV/Å),Fy (eV/Å),Fz (eV/Å),work (eV)
F1,2.35,0.81,-2.33,0.00,0.00,0.00,0.00,0.01,-0.01,0.00
C2,2.40,2.14,-2.18,0.00,0.00,0.00,-0.01,-0.01,-0.02,0.00
F3,1.64,2.68,-3.13,0.00,0.00,0.00,0.00,0.00,0.00,0.00
F4,3.66,2.53,-2.40,0.00,0.00,0.00,0.01,0.00,0.01,0.00
C5,1.98,2.57,-0.78,0.00,0.00,0.00,0.02,0.02,0.03,0.00
N6,0.86,2.36,-0.23,0.00,0.00,0.00,0.00,0.00,0.01,0.00
C7,-0.20,1.63,-0.92,0.00,0.00,0.00,0.01,-0.02,0.02,0.00
C8,-0.53,0.39,-0.13,0.00,0.00,0.00,0.16,-0.38,-0.58,0.00
C9,-0.92,0.48,1.20,0.00,0.00,0.00,-0.23,-0.21,0.70,0.00
C10,-1.23,-0.67,1.92,0.00,0.00,0.00,0.49,-0.41,-1.70,0.00
C11,-1.12,-1.92,1.19,0.03,-0.01,-0.11,-2.52,0.71,8.63,0.52
C12,-1.45,-3.15,2.09,0.00,0.00,0.00,0.43,0.30,-1.20,0.00
F13,-2.43,-2.95,2.98,0.00,0.00,0.00,0.23,0.25,-0.30,0.00
F14,-1.82,-4.17,1.31,0.00,0.00,0.00,-0.12,-0.28,0.07,0.00
F15,-0.38,-3.57,2.79,0.00,0.00,0.00,-0.10,0.19,-0.05,0.00
C16,-0.75,-2.02,-0.03,0.00,0.00,0.00,1.45,-0.80,-5.01,0.00
C17,-0.44,-0.86,-0.74,0.00,0.00,0.00,0.18,0.83,-0.36,0.00
H18,2.75,3.11,-0.23,0.00,0.00,0.00,-0.02,-0.01,-0.02,0.00
H19,0.03,1.37,-1.95,0.00,0.00,0.00,0.00,-0.01,-0.01,0.00
H20,-1.06,2.30,-0.92,0.00,0.00,0.00,-0.02,0.01,0.00,0.00
H21,-0.98,1.45,1.68,0.00,0.00,0.00,0.00,0.05,0.00,0.00
H22,-1.54,-0.60,2.95,0.00,0.00,0.00,0.01,-0.27,-0.09,0.00
H23,-0.69,-2.98,-0.50,0.00,0.00,0.00,0.03,0.00,-0.12,0.00
H24,-0.12,-0.94,-1.77,0.00,0.00,0.00,0.00,0.04,0.01,0.00

Sum of the work: 0.52 eV. Energy above the relaxed shape: 0.47 eV